Reaction enthalpies from bond strengths, calculated (isolated molecules, 298.15 K, bond dissociation enthalpies in kcal/mol, ±0.5 kcal/mol):

C=CC1COOC1 + CCl (chloromethane) -> C=CC (propene) + ClC1COOC1: ΔH -0.3 kcal/mol
  broken: C-C in C=CC1COOC1 100.4, C-Cl in CCl (chloromethane) 83.6
  formed: C-C in C=CC (propene) 101.1, C-Cl in ClC1COOC1 83.2

CC#CC1COOC1 + Br (hydrogen bromide) -> CC#CBr + C1COOC1: ΔH 14.8 kcal/mol
  broken: C-C in CC#CC1COOC1 123.2, Br-H in Br (hydrogen bromide) 87.2
  formed: C-Br in CC#CBr 95.5, C-H in C1COOC1 100.1